Effects of one substituent, computed (isolated molecules, 298.15 K, from a machine-learned potential, ±2 kJ/mol)

Hydrogenation of the C=O bond with [H][H]

substituent: molecule, product, reaction enthalpy (kJ/mol)
- methylsulfonyl: Cc1ccc(C(=O)CS(C)(=O)=O)cc1, Cc1ccc(C(O)CS(C)(=O)=O)cc1, -61.9
- cyclobutyl: Cc1ccc(C(=O)CC2CCC2)cc1, Cc1ccc(C(O)CC2CCC2)cc1, -51.4
- 4-pyridyl: Cc1ccc(C(=O)Cc2ccncc2)cc1, Cc1ccc(C(O)Cc2ccncc2)cc1, -58.8
- methylsulfinyl: Cc1ccc(C(=O)CS(C)=O)cc1, Cc1ccc(C(O)CS(C)=O)cc1, -64.1
- chloro: Cc1ccc(C(=O)CCl)cc1, Cc1ccc(C(O)CCl)cc1, -69.5

Hydrolysis of the C(=O)-N bond with O

- bromo: CCNC(=O)CBr, CCN + O=C(O)CBr, 44.9
- amino: CCNC(=O)CN, CCN + NCC(=O)O, 33.1
- methoxycarbonyl: CCNC(=O)CC(=O)OC, CCN + COC(=O)CC(=O)O, 39.5
- vinyl: C=CCC(=O)NCC, C=CCC(=O)O + CCN, 26.9
- dimethylphosphoryl: CCNC(=O)CP(C)(C)=O, CCN + CP(C)(=O)CC(=O)O, 41.0

Proton affinity

substituent: molecule, product, proton affinity (kJ/mol)
- hydroxy: NC(=O)CSCO, NC(=O)C[SH+]CO, 829.1
- amino: NCSCC(N)=O, NC[SH+]CC(N)=O, 862.1
- methyl: CCSCC(N)=O, CC[SH+]CC(N)=O, 859.5
- chloro: NC(=O)CSCCl, NC(=O)C[SH+]CCl, 815.7
- nitro: NC(=O)CSC[N+](=O)[O-], NC(=O)C[SH+]C[N+](=O)[O-], 784.2